Conformers of CCC/N=C(\C)OC (computed, isolated molecules, atoms numbered as in the SMILES, hydrogens last, ±0.1 kcal/mol)

conformer  shape                                                relative energy (kcal/mol)
1          C1-C2-C3-N4 -64°; C2-C3-N4-C5 176°; N4-C5-O7-C8 1°   0.00
2          C1-C2-C3-N4 -180°; C2-C3-N4-C5 179°; N4-C5-O7-C8 0°  0.22
3          C1-C2-C3-N4 177°; C2-C3-N4-C5 100°; N4-C5-O7-C8 -1°  0.22
4          C1-C2-C3-N4 60°; C2-C3-N4-C5 101°; N4-C5-O7-C8 -1°   0.48